# Conformers of Cc1c(CCO)ccc2cc(C(C)(C)C)ccc12 (computed, gas phase, atoms numbered as in the SMILES, hydrogens last, machine-learned potential, ±0.004 eV)

conformer	shape	relative energy (eV)
1	C2-C3-C4-C5 -81°; C3-C4-C5-O6 -61°; C4-C5-O6-H26 58°; C10-C11-C12-C13 1°	0.000
2	C2-C3-C4-C5 -80°; C3-C4-C5-O6 -61°; C4-C5-O6-H26 59°; C10-C11-C12-C13 -177°	0.038
3	C2-C3-C4-C5 -84°; C3-C4-C5-O6 -176°; C4-C5-O6-H26 -63°; C10-C11-C12-C13 0°	0.048
4	C2-C3-C4-C5 -84°; C3-C4-C5-O6 -180°; C4-C5-O6-H26 179°; C10-C11-C12-C13 -60°	0.075
5	C2-C3-C4-C5 -83°; C3-C4-C5-O6 -66°; C4-C5-O6-H26 171°; C10-C11-C12-C13 -121°	0.075